Calculated proton affinities of C[Si](C)(CCN)c1nnc[nH]1 (isolated molecules, 298.15 K, ±0.5 kcal/mol)

ion formed: atom, proton affinity (kcal/mol)
- C[Si](C)(CCN)c1[nH]cn[nH+]1: N, 241.2
- C[Si](C)(CC[NH3+])c1nnc[nH]1: N, 239.7
- C[Si](C)(CCN)c1n[nH+]c[nH]1: N, 239.4